Electron affinities of radicals, computed (gas phase, 298.15 K, from a machine-learned potential, ±0.5 kcal/mol)

| radical | anion | electron affinity (kcal/mol) |
| --- | --- | --- |
| COC(=O)CC=NC[NH] | COC(=O)CC=NC[NH-] | 25.5 |
| CN(C)CN=CC[O] | CN(C)CN=CC[O-] | 52.4 |
| COC(=O)[CH]C=NCN | COC(=O)[CH-]C=NCN | 55.0 |
| COC(=O)[CH]C=NCF | COC(=O)[CH-]C=NCF | 58.3 |